**Computed reaction energies (isolated molecules, 298.15 K, machine-learned potential, ±5 kJ/mol)**

reaction: type | ΔH (kJ/mol) | ΔG (kJ/mol)
- CCC[Si](C)(c1nnno1)C(C=Nc1ncc(NO)s1)C(F)F + [H][H] (hydrogen) -> CCC[Si](C)(c1nnno1)C(CNc1ncc(NO)s1)C(F)F: hydrogenation of the C=N bond | -101 | -63
- CCC[Si](C)(c1nnno1)C(C=Nc1ncc(NO)s1)C(F)F + C (methane) -> CCC (propane) + C[Si](C)(c1nnno1)C(C=Nc1ncc(NO)s1)C(F)F: exchange of groups with methane | 2 | -6
- CCC[Si](C)(c1nnno1)C(C=Nc1ncc(NO)s1)C(F)F + ClCl (chlorine) -> CCC(Cl)[Si](C)(c1nnno1)C(C=Nc1ncc(NO)s1)C(F)F + Cl (hydrogen chloride): chlorination of a saturated carbon | -110 | -104
- CCC[Si](C)(c1nnno1)C(C=Nc1ncc(NO)s1)C(F)F + ClCl (chlorine) -> CCC[Si](C)(c1nnno1)C(C=Nc1nc(Cl)c(NO)s1)C(F)F + Cl (hydrogen chloride): chlorination of the aromatic ring | -120 | -116
- CCC[Si](C)(c1nnno1)C(C=Nc1ncc(NO)s1)C(F)F + ClCl (chlorine) -> CCC[Si](C)(c1nnno1)C(C=Nc1ncc(NO)s1)C(F)(F)Cl + Cl (hydrogen chloride): chlorination of a saturated carbon | -121 | -115
- CCC[Si](C)(c1nnno1)C(C=Nc1ncc(NO)s1)C(F)F + C (methane) -> CC(F)F + CCC[Si](C)(CC=Nc1ncc(NO)s1)c1nnno1: exchange of groups with methane | 3 | -9
- CCC[Si](C)(c1nnno1)C(C=Nc1ncc(NO)s1)C(F)F + O[N+](=O)[O-] (nitric acid) -> CCC[Si](C)(c1nnno1)C(C=Nc1nc([N+](=O)[O-])c(NO)s1)C(F)F + O (water): nitration of the aromatic ring with nitric acid | -135 | -118